## Electron affinities of radicals (calculated, isolated molecules, 298.15 K, machine-learned potential, ±0.5 kcal/mol)

| radical | anion | electron affinity (kcal/mol) |
| --- | --- | --- |
| COOCC(=O)CC[NH] | COOCC(=O)CC[NH-] | 31.5 |
| CS[C]1CC1=O | CS[C-]1CC1=O | 44.9 |
| COC(=O)[CH]C(O)CN | COC(=O)[CH-]C(O)CN | 48.0 |
| COOCC(=O)[CH]CN | COOCC(=O)[CH-]CN | 49.5 |
| O=CC1C[C](F)C(=O)O1 | O=CC1C[C-](F)C(=O)O1 | 50.7 |
| O=C[C]1CC(F)C(=O)O1 | O=C[C-]1CC(F)C(=O)O1 | 51.1 |
| COC(=O)CC([O])CN | COC(=O)CC([O-])CN | 56.6 |
| [O]C=CC(=O)CCCl | O=C(C=C[O-])CCCl | 73.0 |